Computed electron affinities of radicals (gas phase, 298.15 K, ±2 kJ/mol)

| radical | anion | electron affinity (kJ/mol) |
| --- | --- | --- |
| C[N]c1ccccc1S | C[N-]c1ccccc1S | 185 |
| C=C[CH]C(=O)OOC | C=C[CH-]C(=O)OOC | 188 |
| CNc1ccccc1[S] | CNc1ccccc1[S-] | 215 |
| N#CC1=C[N]c2ccccc21 | N#Cc1c[n-]c2ccccc12 | 313 |
| O=C(O)c1ccc([S])cn1 | O=C(O)c1ccc([S-])cn1 | 315 |
| [O]C(=O)c1ccc(S)cn1 | O=C([O-])c1ccc(S)cn1 | 352 |
| N#Cc1ccc(N(C([NH])=O)C(=O)O)cc1 | N#Cc1ccc(N(C([NH-])=O)C(=O)O)cc1 | 419 |
| N#Cc1ccc(N(C(N)=O)C([O])=O)cc1 | N#Cc1ccc(N(C(N)=O)C(=O)[O-])cc1 | 449 |